Tautomeric equilibria, calculated (gas phase, 298.15 K, ±0.03 eV)

| tautomer A | tautomer B | ΔH (A to B) (eV) | ΔG (A to B) (eV) |
| --- | --- | --- | --- |
| CC(CC(N)=O)Cc1ccccc1 | CC(C=C(N)O)Cc1ccccc1 | 0.954 | 0.985 |
| CC(CC(N)=O)Cc1ccccc1 | CC(CC(=N)O)Cc1ccccc1 | 0.510 | 0.560 |
| CNC12CCNC(Br)C1(C(N)=O)SCN2 | CNC12CCNC(Br)C1(C(=N)O)SCN2 | 0.591 | 0.608 |
| O=C1NC(=O)C(c2ccccc2)C1CCl | O=C1N=C(O)C(c2ccccc2)C1CCl | 0.676 | 0.679 |
| O=C1NC(=O)C(c2ccccc2)C1CCl | Oc1[nH]c(O)c(-c2ccccc2)c1CCl | 1.310 | 1.261 |
| O=C1NC(=O)C(c2ccccc2)C1CCl | O=C1NC(O)=C(CCl)C1c1ccccc1 | 0.938 | 0.918 |
| O=C1NC(=O)C(c2ccccc2)C1CCl | OC1=NC(O)=C(CCl)C1c1ccccc1 | 1.315 | 1.290 |
| Cc1ccc(Br)nc1N | Cc1ccc(Br)[nH]c1=N | 0.678 | 0.679 |
| CCc1nc(CO)ns1 | CC=C1N=C(CO)NS1 | 1.103 | 1.081 |
| CCc1nc(CO)ns1 | CC=C1NC(CO)=NS1 | 0.868 | 0.837 |
| CC(=O)NC1C=C1C1CCC1 | CC(O)=NC1C=C1C1CCC1 | 0.631 | 0.651 |
| CC(=O)NC1C=C1C1CCC1 | C=C(O)NC1C=C1C1CCC1 | 1.067 | 1.099 |
| N#CCCC(N)=NO | N#CCCC(N)N=O | 1.102 | 1.067 |
| N#CCCC(N)=NO | N#CCCC(=N)NO | 0.485 | 0.460 |
| CC(=O)OC(CN)C(=O)NCN(C)C | CC(=O)OC(CN)C(O)=NCN(C)C | 0.411 | 0.450 |
| CC(=O)OC(CN)C(=O)NCN(C)C | C=C(O)OC(CN)C(=O)NCN(C)C | 1.131 | 1.148 |
| CC(=O)OC(CN)C(=O)NCN(C)C | CC(=O)OC(CN)=C(O)NCN(C)C | 0.985 | 1.005 |
| CC(=O)OC(CN)C(=O)NCN(C)C | C=C(O)OC(CN)=C(O)NCN(C)C | 2.100 | 2.161 |